Bond strengths (calculated, gas phase, 298.15 K, machine-learned potential, ±0.5 kcal/mol)

**CC(S)C[N+](=O)[O-]**

bond: radicals formed; bond dissociation enthalpy (kcal/mol)
C-H: [CH2]C(S)C[N+](=O)[O-] + [H] (hydrogen atom); 101.3
C-H: CC(S)[CH][N+](=O)[O-] + [H] (hydrogen atom); 95.4
C-H: C[C](S)C[N+](=O)[O-] + [H] (hydrogen atom); 92.0
S-H: CC([S])C[N+](=O)[O-] + [H] (hydrogen atom); 88.1
C-C: C[CH]S + [CH2][N+](=O)[O-]; 84.0
C-C: [CH3] (methyl radical) + O=[N+]([O-])C[CH]S; 83.5
C-S: C[CH]C[N+](=O)[O-] + [SH] (sulfanyl radical); 73.1
C-N: [CH2]C(C)S + O=[N+][O-]; 60.4

**CC(=O)Oc1cocc1Br**

C-H: CC(=O)Oc1co[c]c1Br + [H] (hydrogen atom); 121.4
C-H: CC(=O)Oc1[c]occ1Br + [H] (hydrogen atom); 121.2
C-O: CC([O])=O + Brc1[c]coc1; 105.3
C-H: [CH2]C(=O)Oc1cocc1Br + [H] (hydrogen atom); 98.2
C-C: [CH3] (methyl radical) + O=[C]Oc1cocc1Br; 96.4
C-Br: CC(=O)Oc1[c]coc1 + [Br] (bromine atom); 87.0
C-O: C[C]=O (acetyl radical) + [O]c1cocc1Br; 72.8

**NCc1cc(C(F)(F)F)on1**

C-H: NCc1[c]c(C(F)(F)F)on1 + [H] (hydrogen atom); 122.7
C-F: NCc1cc([C](F)F)on1 + [F] (fluorine atom); 118.4
C-C: NCc1c[c]on1 + F[C](F)F; 111.7
C-C: [CH2]N + FC(F)(F)c1c[c]no1; 102.9
N-H: [NH]Cc1cc(C(F)(F)F)on1 + [H] (hydrogen atom); 100.8
C-H: N[CH]c1cc(C(F)(F)F)on1 + [H] (hydrogen atom); 83.3
C-N: [NH2] (amino radical) + [CH2]c1cc(C(F)(F)F)on1; 76.9